Conformers (computed, isolated molecules, atoms numbered as in the SMILES, hydrogens last, ±0.1 kcal/mol):

O=[N+]([O-])[C@@H](Cl)Cc1ccco1

conformer: shape | ΔE (kcal/mol)
1: O1-N2-C4-Cl5 112°; N2-C4-C6-C7 61°; C4-C6-C7-C8 -104° | 0.00
2: O1-N2-C4-Cl5 123°; N2-C4-C6-C7 175°; C4-C6-C7-C8 118° | 0.78
3: O1-N2-C4-Cl5 118°; N2-C4-C6-C7 65°; C4-C6-C7-C8 103° | 1.12
4: O1-N2-C4-Cl5 163°; N2-C4-C6-C7 -62°; C4-C6-C7-C8 -100° | 1.69

CC(=O)n1c(Br)nnc1[C@@H](c1ccnc(C)c1)N(C)C

1: C1-C2-N4-C5 -61°; N8-C9-C10-C11 -4°; C9-C10-C11-C12 45°; C9-C10-N18-C19 161° | 0.00
2: C1-C2-N4-C5 -52°; N8-C9-C10-C11 -8°; C9-C10-C11-C12 -140°; C9-C10-N18-C19 161° | 0.47
3: C1-C2-N4-C5 32°; N8-C9-C10-C11 -115°; C9-C10-C11-C12 27°; C9-C10-N18-C19 -67° | 1.44
4: C1-C2-N4-C5 31°; N8-C9-C10-C11 -114°; C9-C10-C11-C12 -155°; C9-C10-N18-C19 65° | 1.47
5: C1-C2-N4-C5 -15°; N8-C9-C10-C11 -101°; C9-C10-C11-C12 -162°; C9-C10-N18-C19 -70° | 1.85

CC(=O)N[C@@H]1C[C@@](F)(C(=O)c2ccsc2)[C@@H]2CC[C@@H]2[C@H]1C

1: C1-C2-N4-C5 179°; C2-N4-C5-C6 -78°; C6-C7-C9-O10 98°; C7-C9-C11-C12 174° | 0.00
2: C1-C2-N4-C5 177°; C2-N4-C5-C6 63°; C6-C7-C9-O10 92°; C7-C9-C11-C12 179° | 0.20
3: C1-C2-N4-C5 -176°; C2-N4-C5-C6 -135°; C6-C7-C9-O10 97°; C7-C9-C11-C12 174° | 0.41
4: C1-C2-N4-C5 -179°; C2-N4-C5-C6 -126°; C6-C7-C9-O10 26°; C7-C9-C11-C12 -178° | 0.42
5: C1-C2-N4-C5 179°; C2-N4-C5-C6 -123°; C6-C7-C9-O10 26°; C7-C9-C11-C12 -176° | 0.43

CC(=O)N[C@@H]1C[C@@](F)(C(=O)c2ccsc2)[C@H]2CC[C@@H]2[C@H]1C

1: C1-C2-N4-C5 -177°; C2-N4-C5-C6 66°; C6-C7-C9-O10 24°; C7-C9-C11-C12 -178°; N4 on C5 equatorial; F8 on C7 equatorial; C9 on C7 axial; C17 on C16 equatorial; C18 on C19 equatorial; C21 on C20 equatorial | 0.00
2: C1-C2-N4-C5 174°; C2-N4-C5-C6 -82°; C6-C7-C9-O10 30°; C7-C9-C11-C12 -178°; N4 on C5 equatorial; F8 on C7 equatorial; C9 on C7 axial; C17 on C16 equatorial; C18 on C19 equatorial; C21 on C20 equatorial | 0.82
3: C1-C2-N4-C5 -10°; C2-N4-C5-C6 -94°; C6-C7-C9-O10 25°; C7-C9-C11-C12 -178°; N4 on C5 equatorial; F8 on C7 equatorial; C9 on C7 axial; C17 on C16 equatorial; C18 on C19 equatorial; C21 on C20 equatorial | 1.34
4: C1-C2-N4-C5 177°; C2-N4-C5-C6 -78°; C6-C7-C9-O10 102°; C7-C9-C11-C12 174°; N4 on C5 equatorial; F8 on C7 equatorial; C9 on C7 axial; C17 on C16 equatorial; C18 on C19 equatorial; C21 on C20 equatorial | 1.81
5: C1-C2-N4-C5 -176°; C2-N4-C5-C6 -129°; C6-C7-C9-O10 102°; C7-C9-C11-C12 174°; N4 on C5 equatorial; F8 on C7 equatorial; C9 on C7 axial; C17 on C16 equatorial; C18 on C19 equatorial; C21 on C20 equatorial | 2.12

CP(C)[C@@](CCc1nnsn1)(C(C)(C)C)C(C)(C)c1csc(Br)c1

1: C1-P2-C4-C5 27°; P2-C4-C5-C6 174°; C4-C5-C6-C7 156°; C5-C6-C7-N8 93°; P2-C4-C12-C13 38° | 0.00
2: C1-P2-C4-C5 27°; P2-C4-C5-C6 173°; C4-C5-C6-C7 155°; C5-C6-C7-N8 97°; P2-C4-C12-C13 -81° | 0.31
3: C1-P2-C4-C5 -51°; P2-C4-C5-C6 -33°; C4-C5-C6-C7 -146°; C5-C6-C7-N8 -141°; P2-C4-C12-C13 -44° | 0.89
4: C1-P2-C4-C5 30°; P2-C4-C5-C6 41°; C4-C5-C6-C7 -176°; C5-C6-C7-N8 70°; P2-C4-C12-C13 -83° | 1.65
5: C1-P2-C4-C5 30°; P2-C4-C5-C6 169°; C4-C5-C6-C7 156°; C5-C6-C7-N8 -23°; P2-C4-C12-C13 38° | 2.33